Computed reaction thermochemistry (isolated molecules, 298.15 K, machine-learned potential, ±0.03 eV):

reaction: heat of reaction (eV) | Gibbs energy of reaction (eV)
- CC1CCCCC1CO ⇌ C=C1CCCCC1C + O (water): 0.274 | -0.198
- CC1CCCCC1F + ClCl (chlorine) ⇌ CC1CCC(Cl)CC1F + Cl (hydrogen chloride): -1.361 | -1.338